Bond dissociation enthalpy by substituent (calculated, gas phase, 298.15 K, machine-learned potential, ±0.5 kcal/mol):

substituent: molecule | product | bond dissociation enthalpy (kcal/mol)
trimethylsilyl: CC(=O)CCC(O)[Si](C)(C)C | [CH2]CC(C)=O + C[Si](C)(C)[CH]O | 81.9
cyclopropyl: CC(=O)CCC(O)C1CC1 | [CH2]CC(C)=O + O[CH]C1CC1 | 86.9
methyl: CC(=O)CCC(C)O | [CH2]CC(C)=O + C[CH]O | 87.2
amino: CC(=O)CCC(N)O | [CH2]CC(C)=O + N[CH]O | 87.7
H: CC(=O)CCCO | [CH2]CC(C)=O + [CH2]O | 88.0
hydroxy: CC(=O)CCC(O)O | [CH2]CC(C)=O + O[CH]O | 93.7